**Calculated reaction thermochemistry (gas phase, 298.15 K, ±1.8 to 4 kJ/mol)**

| reaction | type | heat of reaction (kJ/mol) |
| --- | --- | --- |
| C=Cc1cccc(NC(=O)CC=O)c1 + hydrogen ([H][H]) → C=Cc1cccc(NC(=O)CCO)c1 | hydrogenation of the C=O bond | -79 |
| C=Cc1cccc(NC(=O)CC=O)c1 + hydrogen ([H][H]) → CCc1cccc(NC(=O)CC=O)c1 | hydrogenation of the C=C bond | -118 |
| C=Cc1cccc(NC(=O)CC=O)c1 + methane (C) → C=Cc1cccc(NC(=O)CC)c1 + formaldehyde (C=O) | exchange of groups with methane | 45 |
| C=Cc1cccc(NC(=O)CC=O)c1 + nitric acid (O[N+](=O)[O-]) → C=Cc1cccc(NC(=O)CC=O)c1[N+](=O)[O-] + water (O) | nitration of the aromatic ring with nitric acid | -101 |
| OCc1cccnc1S + chlorine (ClCl) → OC(Cl)c1cccnc1S + hydrogen chloride (Cl) | chlorination of a saturated carbon | -134 |
| OCc1cccnc1S + chlorine (ClCl) → OCc1c(Cl)ccnc1S + hydrogen chloride (Cl) | chlorination of the aromatic ring | -117 |
| OCc1cccnc1S + methane (C) → methanol (CO) + Cc1cccnc1S | exchange of groups with methane | 16 |
| OCc1cccnc1S + chlorine (ClCl) → OCc1cc(Cl)cnc1S + hydrogen chloride (Cl) | chlorination of the aromatic ring | -118 |
| Fc1ncccn1 + nitric acid (O[N+](=O)[O-]) → O=[N+]([O-])c1cnc(F)nc1 + water (O) | nitration of the aromatic ring with nitric acid | -104 |
| Fc1ncccn1 + nitric acid (O[N+](=O)[O-]) → O=[N+]([O-])c1ccnc(F)n1 + water (O) | nitration of the aromatic ring with nitric acid | -103 |
| Fc1ncccn1 + chlorine (ClCl) → Fc1nccc(Cl)n1 + hydrogen chloride (Cl) | chlorination of the aromatic ring | -125 |
| Fc1ncccn1 + chlorine (ClCl) → Fc1ncc(Cl)cn1 + hydrogen chloride (Cl) | chlorination of the aromatic ring | -110 |
| C=C(COC=CC(C)C)c1ccccc1 + nitric acid (O[N+](=O)[O-]) → C=C(COC=CC(C)C)c1ccccc1[N+](=O)[O-] + water (O) | nitration of the aromatic ring with nitric acid | -109 |
| C=C(COC=CC(C)C)c1ccccc1 + methane (C) → C=C(COC=CC)c1ccccc1 + propane (CCC) | exchange of groups with methane | 21 |
| C=C(COC=CC(C)C)c1ccccc1 + water (O) → CC(C)C=COCC(C)(O)c1ccccc1 | addition of water to the C=C bond | -51 |
| C=C(COC=CC(C)C)c1ccccc1 + chlorine (ClCl) → C=C(COC=CC(C)(C)Cl)c1ccccc1 + hydrogen chloride (Cl) | chlorination of a saturated carbon | -132 |
| CS(=O)C=NO + hydrogen ([H][H]) → CS(=O)CNO | hydrogenation of the C=N bond | -87 |
| CS(=O)C=NO + chlorine (ClCl) → O=S(C=NO)CCl + hydrogen chloride (Cl) | chlorination of a saturated carbon | -100 |
| COc1nccc(C(N)=O)n1 + water (O) → COc1nccc(C(=O)O)n1 + ammonia (N) | hydrolysis of the C(=O)-N bond | 18 |
| COc1nccc(C(N)=O)n1 + chlorine (ClCl) → NC(=O)c1ccnc(OCCl)n1 + hydrogen chloride (Cl) | chlorination of a saturated carbon | -120 |
| COc1nccc(C(N)=O)n1 + nitric acid (O[N+](=O)[O-]) → COc1nc(C(N)=O)cc([N+](=O)[O-])n1 + water (O) | nitration of the aromatic ring with nitric acid | -108 |
| COc1nccc(C(N)=O)n1 + chlorine (ClCl) → COc1ncc(Cl)c(C(N)=O)n1 + hydrogen chloride (Cl) | chlorination of the aromatic ring | -91 |